Enthalpies of homolysis (calculated, gas phase, 298.15 K, machine-learned potential, ±2 kJ/mol)

**Cc1ccc(C=NC(=O)CCN)cc1**

| bond | radicals formed | enthalpy of homolysis (kJ/mol) |
| --- | --- | --- |
| C-C | methyl radical, [CH3] + NCCC(=O)N=Cc1cc[c]cc1 | 434.4 |
| C-C | Cc1cc[c]cc1 + [CH]=NC(=O)CCN | 455.9 |
| C-N | Cc1ccc(C=[N])cc1 + NCC[C]=O | 332.4 |
| C-C | Cc1ccc(C=N[C]=O)cc1 + [CH2]CN | 286.2 |
| C-C | [CH2]C(=O)N=Cc1ccc(C)cc1 + [CH2]N | 329.4 |
| C-N | [CH2]CC(=O)N=Cc1ccc(C)cc1 + amino radical, [NH2] | 363.3 |
| C-H | [CH2]c1ccc(C=NC(=O)CCN)cc1 + hydrogen atom, [H] | 372.7 |
| C-H | Cc1[c]cc(C=NC(=O)CCN)cc1 + hydrogen atom, [H] | 472.2 |
| C-H | Cc1c[c]c(C=NC(=O)CCN)cc1 + hydrogen atom, [H] | 473.7 |
| C-H | Cc1ccc([C]=NC(=O)CCN)cc1 + hydrogen atom, [H] | 416.3 |
| C-H | Cc1ccc(C=NC(=O)[CH]CN)cc1 + hydrogen atom, [H] | 396.0 |
| C-H | Cc1ccc(C=NC(=O)C[CH]N)cc1 + hydrogen atom, [H] | 386.6 |
| N-H | Cc1ccc(C=NC(=O)CC[NH])cc1 + hydrogen atom, [H] | 422.1 |

**O=C(Nc1cnccn1)Nc1ccon1**

| bond | radicals formed | enthalpy of homolysis (kJ/mol) |
| --- | --- | --- |
| C-N | O=[C]Nc1ccon1 + [NH]c1cnccn1 | 372.1 |
| C-N | [NH]C(=O)Nc1ccon1 + [c]1cnccn1 | 455.8 |
| C-N | O=[C]Nc1cnccn1 + [NH]c1ccon1 | 372.7 |
| C-N | [NH]C(=O)Nc1cnccn1 + [c]1ccon1 | 480.3 |
| N-H | O=C([N]c1cnccn1)Nc1ccon1 + hydrogen atom, [H] | 433.9 |
| C-H | O=C(Nc1[c]nccn1)Nc1ccon1 + hydrogen atom, [H] | 444.7 |
| C-H | O=C(Nc1cn[c]cn1)Nc1ccon1 + hydrogen atom, [H] | 461.1 |
| C-H | O=C(Nc1cnc[c]n1)Nc1ccon1 + hydrogen atom, [H] | 457.6 |
| N-H | O=C([N]c1ccon1)Nc1cnccn1 + hydrogen atom, [H] | 419.6 |
| C-H | O=C(Nc1[c]con1)Nc1cnccn1 + hydrogen atom, [H] | 512.1 |
| C-H | O=C(Nc1cnccn1)Nc1c[c]on1 + hydrogen atom, [H] | 496.0 |

**C#CCCCCS**

| bond | radicals formed | enthalpy of homolysis (kJ/mol) |
| --- | --- | --- |
| C-C | [C]#C + [CH2]CCCS | 524.3 |
| C-C | C#C[CH2] + [CH2]CCS | 328.9 |
| C-C | C#CC[CH2] + [CH2]CS | 374.1 |
| C-C | C#CCC[CH2] + [CH2]S | 349.2 |
| C-S | C#CCCC[CH2] + sulfanyl radical, [SH] | 313.0 |
| C-H | [C]#CCCCCS + hydrogen atom, [H] | 556.6 |
| C-H | C#C[CH]CCCS + hydrogen atom, [H] | 369.8 |
| C-H | C#CC[CH]CCS + hydrogen atom, [H] | 417.7 |
| C-H | C#CCC[CH]CS + hydrogen atom, [H] | 410.1 |
| C-H | C#CCCC[CH]S + hydrogen atom, [H] | 388.7 |
| S-H | C#CCCCC[S] + hydrogen atom, [H] | 363.4 |